Relaxed molecules: calculated positions (Å); atoms in the order of the SMILES, hydrogens last

**CS[C@@H]1C(=O)NC(=O)[C@H]1C(C)=O**

C1: at (0.756, -2.258, -2.551)
S2: at (-0.567, -1.334, -1.752)
C3: at (0.369, -0.462, -0.473)
C4: at (0.853, -1.435, 0.588)
O5: at (1.686, -2.295, 0.475)
N6: at (0.140, -1.169, 1.747)
C7: at (-0.718, -0.095, 1.665)
O8: at (-1.435, 0.302, 2.547)
C9: at (-0.560, 0.499, 0.264)
C10: at (0.006, 1.920, 0.390)
C11: at (-0.966, 2.970, 0.834)
O12: at (1.168, 2.143, 0.148)
H13: at (1.203, -2.966, -1.861)
H14: at (0.292, -2.788, -3.381)
H15: at (1.513, -1.579, -2.937)
H16: at (1.222, 0.056, -0.910)
H17: at (0.245, -1.714, 2.587)
H18: at (-1.555, 0.561, -0.180)
H19: at (-0.443, 3.900, 1.032)
H20: at (-1.707, 3.122, 0.047)
H21: at (-1.500, 2.625, 1.720)

**C=C(C)CC(=C=O)S(C)(=O)=O**

C1: at (-0.042, -1.876, 1.400)
C2: at (0.130, -0.553, 1.370)
C3: at (1.431, 0.107, 1.710)
C4: at (-1.001, 0.362, 0.981)
C5: at (-0.760, 1.086, -0.327)
C6: at (-0.517, 2.383, -0.416)
O7: at (-0.305, 3.516, -0.469)
S8: at (-0.955, 0.287, -1.864)
C9: at (0.558, -0.583, -2.124)
O10: at (-1.050, 1.309, -2.865)
O11: at (-1.988, -0.692, -1.703)
H12: at (-0.994, -2.321, 1.141)
H13: at (0.763, -2.539, 1.689)
H14: at (2.199, -0.627, 1.945)
H15: at (1.313, 0.770, 2.569)
H16: at (1.785, 0.721, 0.880)
H17: at (-1.153, 1.110, 1.763)
H18: at (-1.927, -0.202, 0.877)
H19: at (0.430, -1.132, -3.055)
H20: at (0.714, -1.265, -1.293)
H21: at (1.367, 0.137, -2.211)

**COCC(=O)OC(=O)COc1ccccc1**

C1: at (2.245, 0.454, 1.239)
O2: at (2.289, -0.223, -0.006)
C3: at (2.848, -1.501, 0.136)
C4: at (2.468, -2.374, -1.037)
O5: at (3.171, -3.215, -1.499)
O6: at (1.241, -2.116, -1.628)
C7: at (0.157, -1.816, -0.847)
O8: at (0.075, -2.045, 0.320)
C9: at (-0.930, -1.253, -1.736)
O10: at (-2.062, -0.862, -1.021)
C11: at (-2.007, 0.331, -0.352)
C12: at (-3.192, 0.713, 0.278)
C13: at (-3.249, 1.914, 0.965)
C14: at (-2.132, 2.746, 1.031)
C15: at (-0.959, 2.353, 0.405)
C16: at (-0.881, 1.144, -0.286)
H17: at (1.597, -0.079, 1.937)
H18: at (3.246, 0.549, 1.666)
H19: at (1.839, 1.443, 1.053)
H20: at (2.480, -1.996, 1.039)
H21: at (3.939, -1.468, 0.167)
H22: at (-1.241, -2.048, -2.412)
H23: at (-0.513, -0.445, -2.340)
H24: at (-4.048, 0.059, 0.211)
H25: at (-4.171, 2.206, 1.448)
H26: at (-2.178, 3.684, 1.564)
H27: at (-0.085, 2.988, 0.451)
H28: at (0.055, 0.854, -0.738)

**CC(=O)CC(=C=O)CC#N**

C1: at (0.005, 1.057, -2.430)
C2: at (0.201, 0.031, -1.347)
O3: at (0.079, -1.156, -1.546)
C4: at (0.541, 0.585, 0.030)
C5: at (0.544, -0.456, 1.110)
C6: at (1.633, -0.685, 1.809)
O7: at (2.600, -0.887, 2.423)
C8: at (-0.712, -1.239, 1.414)
C9: at (-1.831, -0.330, 1.683)
N10: at (-2.691, 0.425, 1.855)
H11: at (0.843, 1.754, -2.454)
H12: at (-0.893, 1.637, -2.216)
H13: at (-0.100, 0.563, -3.391)
H14: at (1.512, 1.080, -0.042)
H15: at (-0.181, 1.375, 0.263)
H16: at (-0.976, -1.863, 0.561)
H17: at (-0.574, -1.889, 2.277)